Reaction enthalpies from bond strengths, computed (isolated molecules, 298.15 K, bond dissociation enthalpies in kcal/mol, machine-learned potential, ±0.6 kcal/mol)

C=NC(=O)Cc1ccc([N+](=O)[O-])cc1 + CCl -> Cc1ccc([N+](=O)[O-])cc1 + C=NC(=O)CCl; broken C-C in C=NC(=O)Cc1ccc([N+](=O)[O-])cc1 97.8, C-Cl in CCl 83.6; formed C-C in Cc1ccc([N+](=O)[O-])cc1 104.4, C-Cl in C=NC(=O)CCl 75.7; ΔH 181.4 - 180.1 = 1.3 kcal/mol

CC(C)(C)c1ccc(N)o1 + F -> CC(C)(C)c1ccc(F)o1 + N; broken C-N in CC(C)(C)c1ccc(N)o1 110.4, F-H in F 136.3; formed C-F in CC(C)(C)c1ccc(F)o1 130.5, N-H in N 107.2; ΔH 246.7 - 237.7 = 9.0 kcal/mol